Electron affinities of radicals, computed (gas phase, 298.15 K, from a machine-learned potential, ±3 kJ/mol)

radical: anion, electron affinity (kJ/mol)
O=C([CH]NC1SC(O)NC1OC(F)(F)F)c1cccnn1: O=C([CH-]NC1SC(O)NC1OC(F)(F)F)c1cccnn1, 212